Effects of one substituent, calculated (gas phase, 298.15 K, ±1.9 kJ/mol)

Addition of bromine to the C=C bond with BrBr:

substituent,molecule,product,reaction enthalpy (kJ/mol)
hydroxymethyl,OCC1C=C1c1ccc(Cl)cc1,OCC1C(Br)C1(Br)c1ccc(Cl)cc1,-187
H,Clc1ccc(C2=CC2)cc1,Clc1ccc(C2(Br)CC2Br)cc1,-186
2-hydroxyethyl,OCCC1C=C1c1ccc(Cl)cc1,OCCC1C(Br)C1(Br)c1ccc(Cl)cc1,-184
aminomethyl,NCC1C=C1c1ccc(Cl)cc1,NCC1C(Br)C1(Br)c1ccc(Cl)cc1,-183
4-aminophenyl,Nc1ccc(C2C=C2c2ccc(Cl)cc2)cc1,Nc1ccc(C2C(Br)C2(Br)c2ccc(Cl)cc2)cc1,-178
phenyl,Clc1ccc(C2=CC2c2ccccc2)cc1,Clc1ccc(C2(Br)C(Br)C2c2ccccc2)cc1,-174
acetyl,CC(=O)C1C=C1c1ccc(Cl)cc1,CC(=O)C1C(Br)C1(Br)c1ccc(Cl)cc1,-169
difluoromethyl,FC(F)C1C=C1c1ccc(Cl)cc1,FC(F)C1C(Br)C1(Br)c1ccc(Cl)cc1,-168

Bond dissociation enthalpy:

substituent,molecule,product,bond dissociation enthalpy (kJ/mol)
acetyl,CC(=O)CC(F)CCl,[CH2]C(C)=O + F[CH]CCl,357
dimethylphosphino,CP(C)CC(F)CCl,[CH2]P(C)C + F[CH]CCl,358
hydroxymethyl,OCCC(F)CCl,[CH2]CO + F[CH]CCl,381
fluoromethyl,FCCC(F)CCl,[CH2]CF + F[CH]CCl,382
H,CC(F)CCl,[CH3] + F[CH]CCl,383
propargyl,C#CCCC(F)CCl,C#CC[CH2] + F[CH]CCl,384

Deprotonation enthalpy:

substituent,molecule,product,deprotonation enthalpy (kJ/mol)
nitro,O=COCC[N+](=O)[O-],O=COC[CH-][N+](=O)[O-],1433
formyl,O=CCCOC=O,O=C[CH-]COC=O,1457
acetyl,CC(=O)CCOC=O,CC(=O)[CH-]COC=O,1468
carboxy,O=COCCC(=O)O,O=COC[CH-]C(=O)O,1474
methoxycarbonyl,COC(=O)CCOC=O,COC(=O)[CH-]COC=O,1498
methylsulfinyl,CS(=O)CCOC=O,CS(=O)[CH-]COC=O,1510